# Conformers, calculated (gas phase, atoms numbered as in the SMILES, hydrogens last, ±0.4 kJ/mol)

## C=CC=S

| conformer | shape | relative energy (kJ/mol) |
| --- | --- | --- |
| 1 | C1-C2-C3-S4 -180° | 0.0 |
| 2 | C1-C2-C3-S4 1° | 10.8 |

## C=CCC=S

| conformer | shape | relative energy (kJ/mol) |
| --- | --- | --- |
| 1 | C1-C2-C3-C4 112°; C2-C3-C4-S5 110° | 0.0 |
| 2 | C1-C2-C3-C4 118°; C2-C3-C4-S5 -125° | 1.2 |

## COCC=S

| conformer | shape | relative energy (kJ/mol) |
| --- | --- | --- |
| 1 | C1-O2-C3-C4 72°; O2-C3-C4-S5 -146° | 0.0 |
| 2 | C1-O2-C3-C4 178°; O2-C3-C4-S5 159° | 0.1 |
| 3 | C1-O2-C3-C4 -81°; O2-C3-C4-S5 -1° | 2.7 |

## O=C(O)C=S

| conformer | shape | relative energy (kJ/mol) |
| --- | --- | --- |
| 1 | O1-C2-O3-H6 -180°; O1-C2-C4-S5 179° | 0.0 |
| 2 | O1-C2-O3-H6 0°; O1-C2-C4-S5 180° | 4.4 |
| 3 | O1-C2-O3-H6 0°; O1-C2-C4-S5 0° | 6.9 |